**Geometry of COC/C=C/C(=O)Cc1ccc(C)cc1, C13H16O2 (computed, isolated molecules, Å, at the energy minimum)**

Rotational constants (GHz): 0.795, 0.302, 0.245

31
COC/C=C/C(=O)Cc1ccc(C)cc1 C13H16O2
C 1.120 2.311 -4.007
O 0.296 1.819 -2.975
C -0.447 2.848 -2.378
C -1.309 2.314 -1.290
C -1.363 1.033 -0.922
C -2.274 0.599 0.166
O -2.953 1.379 0.804
C -2.290 -0.888 0.464
C -0.988 -1.299 1.107
C -0.638 -0.785 2.356
C 0.564 -1.138 2.955
C 1.453 -2.010 2.326
C 2.741 -2.413 2.987
C 1.104 -2.513 1.075
C -0.099 -2.161 0.472
H 0.526 2.781 -4.796
H 1.659 1.464 -4.421
H 1.838 3.043 -3.624
H 0.222 3.616 -1.966
H -1.077 3.350 -3.127
H -1.935 3.030 -0.768
H -0.751 0.290 -1.415
H -3.133 -1.087 1.123
H -2.428 -1.439 -0.468
H -1.311 -0.101 2.857
H 0.819 -0.727 3.924
H 2.623 -3.352 3.529
H 3.531 -2.554 2.251
H 3.068 -1.658 3.699
H 1.780 -3.186 0.564
H -0.349 -2.564 -0.502